Reaction energies, computed (gas phase, 298.15 K, ±0.03 eV)

reaction: ΔH (eV)
NCOC(=O)c1cccc(S)c1 + methane, C -> Cc1cccc(S)c1 + NCOC=O: 0.425
N#Cn1cnc(F)n1 + water, O -> NC(=O)n1cnc(F)n1: -1.835
Oc1coc(Cl)n1 + nitric acid, O[N+](=O)[O-] -> O=[N+]([O-])c1oc(Cl)nc1O + water, O: -1.113
C#CN1CCC(Br)CC1=O + ammonia, N -> C#CN1CCC(N)CC1=O + hydrogen bromide, Br: 0.157
CC(C)(C)CNC(=O)CBr + chlorine, ClCl -> CC(C)(C)CNC(=O)C(Cl)Br + hydrogen chloride, Cl: -1.037
CC(C)(C)C1CCN(c2ccccc2)CC1 + chlorine, ClCl -> CC(C)(C)C1(Cl)CCN(c2ccccc2)CC1 + hydrogen chloride, Cl: -1.376
CSc1cocc1C + chlorine, ClCl -> CSc1cocc1CCl + hydrogen chloride, Cl: -1.200
O=C(O)C1CC(F)CCC1=O + methanol, CO -> COC1(O)CCC(F)CC1C(=O)O: -0.594